Calculated geometry (isolated molecules, Å, at the energy minimum)

**CSCCCF, C4H9FS**

Rotational constants (GHz): 6.019, 1.377, 1.302

15
CSCCCF
H 0.857 1.054 -1.609
H -0.635 0.238 -1.167
F 0.863 2.741 0.367
H -0.829 2.634 -0.709
H -0.126 -2.819 -0.073
C 1.034 -0.172 0.146
C -0.239 1.998 -0.050
H -0.819 1.749 0.838
C 0.236 0.757 -0.761
H -1.502 -1.702 -0.253
S 0.062 -0.962 1.448
H 1.523 -0.954 -0.435
C -0.826 -2.175 0.456
H -1.412 -2.780 1.143
H 1.812 0.391 0.659

**OCCc1n[nH]c(C(F)(F)F)n1, C5H6F3N3O**

Rotational constants (GHz): 1.775, 0.554, 0.463

18
OCCc1n[nH]c(C(F)(F)F)n1
H -1.061 0.076 3.486
H 0.913 -0.938 1.773
C -1.498 -0.113 1.395
N 0.430 -0.320 -0.198
F 2.132 -1.444 -2.403
C -0.518 0.098 2.544
H -0.046 1.082 2.450
F 1.635 0.349 -3.496
H -1.896 -1.127 1.463
F 2.878 0.456 -1.734
H -2.334 0.581 1.472
H -0.689 0.993 -2.837
C 0.595 0.038 -1.450
N -1.457 0.658 -0.959
C -0.852 0.079 0.067
C 1.831 -0.159 -2.270
O 0.453 -0.924 2.620
N -0.514 0.617 -1.923

**C=C[C@H]1C[C@H](C)[C@@H](OC)O1, C8H14O2**

Rotational constants (GHz): 1.632, 1.169, 0.794

24
C=C[C@H]1C[C@H](C)[C@@H](OC)O1
C 0.089 0.703 -1.221
H 1.365 2.240 0.695
O 0.482 -0.348 0.869
H -0.713 0.810 2.001
C -0.523 1.525 -0.086
H 2.995 -1.839 -1.506
C 0.398 2.639 0.390
C 0.942 -1.677 -1.083
H -0.031 3.166 1.242
H 0.566 3.363 -0.406
H 2.012 0.034 -0.434
H -1.252 -2.065 1.566
H -1.501 1.922 -0.354
H -0.037 -2.144 -1.127
O -1.839 -0.282 0.680
H 1.955 -3.282 -2.005
C 2.018 -2.301 -1.556
H -2.141 -0.944 2.620
C -2.060 -1.334 1.601
H 0.664 1.305 -1.922
H -0.693 0.181 -1.771
C -0.676 0.445 0.970
H -2.997 -1.807 1.323
C 0.977 -0.310 -0.486

**C=C(C)/C=C/[C@H]1C[C@@H]1[SiH3], C8H14Si**

Rotational constants (GHz): 3.303, 0.530, 0.485

23
C=C(C)/C=C/[C@H]1C[C@@H]1[SiH3]
C -0.139 -1.032 -0.272
C 0.045 -3.423 -0.630
C -0.732 -2.366 -0.352
H 3.300 3.488 0.307
H 0.050 2.971 1.711
C 0.246 1.940 1.451
C -0.223 1.444 0.112
H -0.709 2.197 -0.500
H -1.888 0.042 0.152
C -2.205 -2.518 -0.118
H 1.107 -3.306 -0.797
H 1.174 4.176 -0.579
C -0.816 0.093 -0.004
H -2.480 -2.166 0.877
Si 2.125 3.048 -0.474
C 1.254 1.647 0.356
H -0.365 -4.421 -0.696
H 2.579 2.675 -1.829
H -2.777 -1.931 -0.838
H -2.503 -3.560 -0.209
H 0.929 -0.978 -0.450
H 0.205 1.240 2.272
H 1.821 0.738 0.509